Calculated positions (bohr), a relaxed molecule. Atoms in no particular order

atom,x (bohr),y (bohr),z (bohr)
H1,-2.155,3.727,-0.178
C2,1.605,5.154,0.001
C3,1.061,-0.243,-4.298
H4,3.725,4.134,-3.256
H5,-1.194,-3.822,-4.834
H6,1.497,0.413,-6.172
O7,2.580,6.401,1.648
C8,-0.340,-2.447,-3.602
H9,-1.335,5.649,-2.746
C10,-1.135,5.438,-0.708
P11,-1.863,-4.739,1.107
C12,0.826,-5.352,3.217
H13,2.236,-6.474,2.225
C14,-3.632,-2.528,3.120
O15,0.882,-0.458,-0.094
C16,1.758,0.888,-2.103
C17,-0.413,-2.514,-1.030
C18,3.159,3.234,-1.488
H19,1.690,-3.606,3.885
H20,-4.374,-3.564,4.738
H21,-2.445,-0.987,3.797
H22,0.158,-6.439,4.832
H23,4.862,2.842,-0.400
H24,-1.934,7.055,0.268
H25,-5.222,-1.758,2.066

Bonds of each atom but hydrogen, with their lengths:
C2: O7 2.284, C10 2.844, C18 2.884
C3: H6 2.033, C8 2.703, C16 2.566
O7: C2 2.284
C8: C3 2.703, H5 2.034, C17 2.574
C10: H1 2.061, C2 2.844, H9 2.059, H24 2.051
P11: C12 3.473, C14 3.474, C17 3.409
C12: P11 3.473, H13 2.057, H19 2.059, H22 2.058
C14: P11 3.474, H20 2.060, H21 2.060, H25 2.057
O15: C16 2.572, C17 2.604
C16: C3 2.566, O15 2.572, C18 2.801
C17: C8 2.574, P11 3.409, O15 2.604
C18: C2 2.884, H4 2.063, C16 2.801, H23 2.059

Double bond: C2=O7
Aromatic bonds: C3:C8, C3:C16, C8:C17, O15:C16, O15:C17

SMILES: CC(=O)Cc1ccc(P(C)C)o1

Atoms in the order of the SMILES: C10, C2, O7, C18, C16, C3, C8, C17, P11, C12, C14, O15